Vibrations, computed (gas phase, harmonic):

CC(C)(C)C(C)(C)CS, C8H18S:

Vibrational wavenumbers, cm⁻¹: 98, 126, 178, 227, 243, 260, 271, 272, 300, 311, 316, 341, 370, 379, 383, 395, 458, 467, 509, 679, 737, 780, 828, 900, 946, 950, 956, 959, 967, 981, 1018, 1049, 1058, 1160, 1175, 1221, 1251, 1269, 1283, 1306, 1319, 1398, 1403, 1406, 1414, 1435, 1465, 1489, 1489, 1495, 1497, 1506, 1514, 1517, 1520, 1528, 1531, 2712, 3032, 3033, 3036, 3038, 3042, 3068, 3100, 3101, 3108, 3110, 3113, 3116, 3118, 3120, 3122, 3125, 3126
Zero-point energy: 153.7 kcal/mol
Entropy at 298.15 K (vibrations below 60 cm^-1 counted as 60): 427.4 J/(mol K)
Rotational constants (GHz): 2.150, 0.843, 0.822

CC(C)(C)CC(C)(C)Br, C8H17Br:

Vibrational wavenumbers, cm⁻¹: 63, 109, 180, 217, 230, 256, 274, 288, 299, 310, 314, 330, 345, 367, 386, 416, 450, 518, 568, 758, 835, 877, 932, 951, 953, 959, 962, 1011, 1032, 1055, 1063, 1134, 1180, 1232, 1247, 1274, 1293, 1350, 1386, 1401, 1406, 1409, 1424, 1435, 1464, 1482, 1487, 1488, 1492, 1494, 1502, 1507, 1515, 1522, 1526, 2996, 3022, 3029, 3029, 3033, 3037, 3061, 3094, 3100, 3103, 3108, 3109, 3115, 3124, 3135, 3136, 3150
Zero-point energy: 147.7 kcal/mol
Entropy at 298.15 K (vibrations below 60 cm^-1 counted as 60): 435.8 J/(mol K)
Rotational constants (GHz): 1.657, 0.721, 0.635

CC(C)(C)CC(C)(C)C(C)(C)C, C12H26:

Vibrational wavenumbers, cm⁻¹: 72, 90, 137, 168, 222, 240, 245, 259, 264, 267, 277, 295, 306, 315, 334, 350, 358, 377, 392, 398, 404, 417, 431, 455, 469, 492, 551, 695, 751, 813, 873, 888, 934, 944, 949, 950, 954, 959, 961, 964, 1001, 1013, 1037, 1043, 1059, 1066, 1151, 1171, 1220, 1234, 1240, 1270, 1280, 1283, 1291, 1363, 1380, 1398, 1399, 1402, 1406, 1408, 1418, 1431, 1437, 1474, 1486, 1488, 1489, 1493, 1496, 1496, 1498, 1501, 1512, 1515, 1517, 1520, 1525, 1527, 1532, 1535, 3014, 3020, 3025, 3030, 3031, 3033, 3037, 3045, 3049, 3060, 3090, 3094, 3098, 3099, 3100, 3102, 3106, 3110, 3113, 3116, 3117, 3122, 3123, 3132, 3143, 3147
Zero-point energy: 225.0 kcal/mol
Entropy at 298.15 K (vibrations below 60 cm^-1 counted as 60): 487.9 J/(mol K)
Rotational constants (GHz): 1.445, 0.571, 0.554

CC(C)(C)CC(C)(C)CN, C9H21N:

Vibrational wavenumbers, cm⁻¹: 64, 108, 146, 188, 215, 231, 239, 263, 271, 276, 302, 323, 337, 347, 368, 379, 402, 418, 459, 502, 561, 741, 779, 839, 873, 888, 930, 945, 950, 954, 960, 994, 1013, 1019, 1052, 1058, 1095, 1124, 1186, 1211, 1255, 1266, 1292, 1296, 1356, 1361, 1382, 1398, 1400, 1403, 1411, 1428, 1431, 1481, 1487, 1491, 1494, 1495, 1499, 1504, 1512, 1515, 1521, 1527, 1532, 1662, 2972, 2996, 3020, 3022, 3025, 3028, 3031, 3060, 3062, 3091, 3094, 3094, 3096, 3100, 3102, 3111, 3121, 3138, 3141, 3514, 3598
Zero-point energy: 182.7 kcal/mol
Entropy at 298.15 K (vibrations below 60 cm^-1 counted as 60): 449.9 J/(mol K)
Rotational constants (GHz): 1.819, 0.850, 0.774

CC(C)(C)CC(C)(C)CO, C9H20O:

Vibrational wavenumbers, cm⁻¹: 66, 131, 170, 200, 215, 240, 255, 259, 266, 288, 309, 327, 332, 345, 370, 373, 404, 414, 464, 532, 549, 749, 791, 870, 900, 919, 945, 949, 958, 959, 974, 1014, 1029, 1053, 1063, 1089, 1156, 1183, 1208, 1260, 1273, 1292, 1306, 1352, 1382, 1388, 1398, 1402, 1403, 1413, 1427, 1434, 1476, 1487, 1491, 1493, 1498, 1500, 1503, 1512, 1519, 1524, 1527, 1536, 2999, 3016, 3018, 3023, 3029, 3029, 3035, 3039, 3079, 3089, 3097, 3098, 3101, 3102, 3104, 3111, 3116, 3124, 3138, 3849
Zero-point energy: 174.9 kcal/mol
Entropy at 298.15 K (vibrations below 60 cm^-1 counted as 60): 444.0 J/(mol K)
Rotational constants (GHz): 1.711, 0.946, 0.821

CC(C)(C)CC(C)(C)S(C)(=O)=O, C9H20O2S:

Vibrational wavenumbers, cm⁻¹: 52, 66, 100, 149, 194, 220, 225, 238, 250, 265, 271, 289, 300, 309, 321, 332, 342, 363, 389, 403, 421, 461, 473, 514, 548, 670, 742, 778, 818, 889, 935, 951, 958, 962, 965, 969, 974, 1014, 1026, 1057, 1058, 1142, 1156, 1191, 1245, 1264, 1270, 1288, 1345, 1351, 1372, 1386, 1401, 1404, 1407, 1425, 1434, 1461, 1466, 1482, 1487, 1490, 1495, 1498, 1502, 1512, 1514, 1521, 1528, 1530, 3012, 3023, 3028, 3036, 3049, 3053, 3066, 3069, 3098, 3100, 3101, 3107, 3113, 3127, 3130, 3146, 3147, 3148, 3168, 3186
Zero-point energy: 178.3 kcal/mol
Entropy at 298.15 K (vibrations below 60 cm^-1 counted as 60): 493.9 J/(mol K)
Rotational constants (GHz): 1.406, 0.515, 0.499